Relaxed molecules, calculated positions (bohr). Atoms in no particular order

atom x y z
H1 1.407 0.414 1.383
C2 2.246 -1.517 -2.102
O3 1.861 3.145 -2.270
O4 -0.228 -5.697 0.858
H5 2.241 0.776 -5.386
H6 3.235 -2.364 1.678
C7 -0.694 3.150 -2.146
H8 -3.253 -4.021 4.215
C9 1.641 -1.506 0.687
H10 0.553 -5.869 -0.781
O11 -1.933 1.390 -2.892
C12 -1.609 -2.822 3.922
C13 -2.266 -0.198 4.476
H14 -1.799 5.132 1.118
H15 -0.465 7.087 -1.251
H16 -2.225 -2.464 -0.066
C17 -0.714 -3.100 1.196
C18 2.881 0.942 -3.441
N19 -2.715 1.915 4.797
O20 2.328 -3.476 -3.294
H21 -0.126 -3.443 5.209
H22 4.922 1.205 -3.399
H23 -3.591 5.842 -1.602
C24 -1.695 5.481 -0.911

Bonds of each atom but hydrogen, with their lengths:
C2: C9 2.854, C18 2.871, O20 2.295
O3: C7 2.558, C18 2.695
O4: H10 1.824, C17 2.664
C7: O3 2.558, O11 2.278, C24 2.821
C9: H1 2.056, C2 2.854, H6 2.064, C17 2.889
O11: C7 2.278
C12: H8 2.056, C13 2.761, C17 2.883, H21 2.059
C13: C12 2.761, N19 2.184
C17: O4 2.664, C9 2.889, C12 2.883, H16 2.069
C18: C2 2.871, O3 2.695, H5 2.054, H22 2.058
N19: C13 2.184
O20: C2 2.295
C24: C7 2.821, H14 2.061, H15 2.051, H23 2.050

Double bonds: C2=O20, C7=O11
Triple bond: C13#N19

SMILES: CC(=O)OCC(=O)C[C@@H](O)CC#N

Atoms in the order of the SMILES: C24, C7, O11, O3, C18, C2, O20, C9, C17, O4, C12, C13, N19


atom x y z
H1 -2.835 -2.167 -0.010
H2 0.208 -1.696 -3.424
H3 -0.027 6.129 0.306
H4 3.304 -5.843 0.041
H5 -2.788 6.697 -1.522
C6 1.841 -1.543 -2.171
C7 2.848 1.099 -2.412
F8 1.045 -6.095 3.069
H9 3.308 -2.759 -2.988
C10 -1.776 1.223 1.946
C11 -1.443 -1.581 1.398
H12 2.602 -1.585 1.802
H13 -2.986 6.231 1.817
C14 -2.237 2.874 -0.341
H15 -0.163 1.987 2.978
C16 -2.026 5.675 0.082
O17 -2.739 1.996 -2.401
H18 3.114 1.763 -4.370
H19 0.012 -6.136 -0.580
C20 1.424 -5.230 0.622
H21 -3.420 1.507 3.172
C22 1.194 -2.376 0.514
O23 3.391 2.456 -0.656
H24 -1.848 -2.621 3.129

Bonds of each atom but hydrogen, with their lengths:
C6: H2 2.064, C7 2.838, H9 2.073, C22 2.885
C7: C6 2.838, H18 2.085, O23 2.285
F8: C20 2.623
C10: C11 2.876, C14 2.858, H15 2.062, H21 2.070
C11: H1 2.065, C10 2.876, C22 2.893, H24 2.060
C14: C10 2.858, C16 2.841, O17 2.295
C16: H3 2.062, H5 2.049, H13 2.059, C14 2.841
O17: C14 2.295
C20: H4 2.061, F8 2.623, H19 2.064, C22 2.865
C22: C6 2.885, C11 2.893, H12 2.066, C20 2.865
O23: C7 2.285

Double bonds: C7=O23, C14=O17

SMILES: CC(=O)CC[C@@H](CF)CC=O

Atoms in the order of the SMILES: C16, C14, O17, C10, C11, C22, C20, F8, C6, C7, O23


atom x y z
C1 0.378 2.470 2.290
O2 -0.427 -2.193 0.323
P3 0.435 0.544 -0.511
H4 1.470 4.164 1.868
H5 -3.064 -4.967 0.030
C6 -2.317 3.167 2.892
H7 6.270 -1.116 -3.009
O8 -1.007 1.601 -2.616
O9 3.363 0.186 -0.881
H10 3.495 -0.376 -4.765
H11 -4.079 -2.260 1.744
O12 -3.567 2.072 4.457
H13 -3.842 -2.134 -1.619
H14 1.214 1.436 3.857
H15 3.616 -3.175 -2.889
C16 -3.038 -2.920 0.100
H17 -3.123 4.723 1.771
C18 4.225 -1.218 -3.039

Bonds of each atom but hydrogen, with their lengths:
C1: P3 3.400, H4 2.059, C6 2.848, H14 2.055
O2: P3 2.988, C16 2.719
P3: C1 3.400, O2 2.988, O8 2.762, O9 2.973
C6: C1 2.848, O12 2.283, H17 2.080
O8: P3 2.762
O9: P3 2.973, C18 2.715
O12: C6 2.283
C16: O2 2.719, H5 2.048, H11 2.055, H13 2.054
C18: H7 2.048, O9 2.715, H10 2.054, H15 2.055

Double bonds: P3=O8, C6=O12

SMILES: COP(=O)(CC=O)OC

Atoms in the order of the SMILES: C16, O2, P3, O8, C1, C6, O12, O9, C18


atom x y z
H1 10.572 -8.447 -1.587
H2 -4.209 -1.037 -1.350
N3 -0.667 0.008 -4.445
H4 -5.883 6.271 7.084
C5 -1.656 4.358 0.901
H6 2.589 -6.371 0.452
C7 -5.721 3.604 2.790
O8 -7.699 4.139 4.339
O9 7.303 -6.600 -0.950
C10 2.119 -0.292 -0.756
C11 3.475 -4.571 -0.006
H12 -3.346 6.808 3.639
C13 0.287 1.378 -2.242
H14 -7.629 0.262 1.575
H15 0.728 -0.203 -5.737
C16 -7.511 6.354 5.820
O17 3.798 0.610 0.533
C18 -1.856 2.167 -0.528
H19 -2.071 1.012 -5.271
N20 1.644 -2.807 -0.928
H21 0.024 5.511 0.737
H22 -7.371 8.037 4.634
H23 10.391 -5.413 -3.054
C24 -4.027 0.685 -0.265
C25 -5.943 1.395 1.365
H26 1.382 3.061 -2.722
H27 -9.235 6.441 6.928
O28 5.651 -4.154 -4.003
C29 9.373 -7.140 -2.611
C30 5.566 -5.037 -1.912
H31 0.474 -3.309 -2.344
H32 4.325 -3.821 1.709
C33 -3.564 5.092 2.560
H34 8.688 -7.987 -4.352

Bonds of each atom but hydrogen, with their lengths:
N3: C13 2.764, H15 1.913, H19 1.914
C5: C18 2.623, H21 2.044, C33 2.633
C7: O8 2.569, C25 2.638, C33 2.631
O8: C7 2.569, C16 2.671
O9: C29 2.708, C30 2.527
C10: C13 2.890, O17 2.301, N20 2.565
C11: H6 2.058, N20 2.705, C30 2.867, H32 2.056
C13: N3 2.764, C10 2.890, C18 2.855, H26 2.064
C16: H4 2.063, O8 2.671, H22 2.064, H27 2.051
O17: C10 2.301
C18: C5 2.623, C13 2.855, C24 2.642
N20: C10 2.565, C11 2.705, H31 1.904
C24: H2 2.043, C18 2.642, C25 2.614
C25: C7 2.638, H14 2.042, C24 2.614
O28: C30 2.271
C29: H1 2.048, O9 2.708, H23 2.053, H34 2.054
C30: O9 2.527, C11 2.867, O28 2.271
C33: C5 2.633, C7 2.631, H12 2.039

Double bonds: C10=O17, O28=C30
Aromatic bonds: C5:C18, C5:C33, C7:C25, C7:C33, C18:C24, C24:C25

SMILES: COC(=O)CNC(=O)[C@@H](N)c1ccc(OC)cc1

Atoms in the order of the SMILES: C29, O9, C30, O28, C11, N20, C10, O17, C13, N3, C18, C24, C25, C7, O8, C16, C33, C5


atom x y z
H1 1.114 0.464 0.947
H2 -1.301 -3.892 -2.128
C3 3.898 4.680 -0.011
H4 -3.339 1.260 -0.436
H5 -0.218 -5.218 4.646
C6 -2.090 0.078 -1.577
O7 -0.997 5.396 0.437
H8 3.826 3.952 1.911
C9 -2.181 -3.305 1.755
H10 5.298 3.694 -1.145
H11 -4.488 -3.165 -1.537
H12 4.282 6.698 0.011
C13 0.583 0.905 -0.993
H14 0.864 -5.840 1.380
C15 -2.552 -2.715 -0.987
C16 -0.417 -4.867 2.644
H17 -2.494 0.466 -3.562
S18 0.824 4.325 -1.402
Cl19 2.822 -0.571 -3.028
H20 -3.429 -2.347 3.072

Bonds of each atom but hydrogen, with their lengths:
C3: H8 2.057, H10 2.054, H12 2.054, S18 3.393
C6: H4 2.064, C13 2.858, C15 2.892, H17 2.063
O7: S18 2.801
C9: C15 2.829, C16 2.518, H20 2.052
C13: H1 2.059, C6 2.858, S18 3.453, Cl19 3.366
C15: H2 2.062, C6 2.892, C9 2.829, H11 2.062
C16: H5 2.042, C9 2.518, H14 2.046
S18: C3 3.393, O7 2.801, C13 3.453
Cl19: C13 3.366

Double bonds: O7=S18, C9=C16

SMILES: C=CCC[C@@H](Cl)[S@](C)=O

Atoms in the order of the SMILES: C16, C9, C15, C6, C13, Cl19, S18, C3, O7


atom x y z
O1 5.619 3.639 1.926
H2 4.315 6.550 -2.989
C3 -2.659 -0.923 0.802
H4 5.060 7.962 -0.012
H5 -2.308 -7.808 3.221
N6 1.223 2.262 -2.736
C7 -1.208 -2.709 -0.468
C8 -0.152 0.151 -3.775
H9 1.882 7.186 -0.851
C10 -3.896 -4.119 3.830
H11 -4.940 -4.663 5.497
C12 -2.416 -5.882 2.550
O13 0.188 -2.209 -2.593
H14 -2.738 1.017 0.177
C15 -1.077 -5.189 0.411
H16 0.499 -0.096 -5.709
C17 3.855 6.617 -0.985
C18 2.725 1.891 -0.903
H19 3.046 0.061 -0.014
H20 0.072 -6.531 -0.610
C21 4.202 4.052 0.171
H22 -2.151 0.659 -3.814
H23 -5.131 -0.263 3.929
C24 -4.005 -1.654 2.946

Bonds of each atom but hydrogen, with their lengths:
O1: C21 2.293
C3: C7 2.628, H14 2.040, C24 2.635
N6: C8 2.725, C18 2.399
C7: C3 2.628, O13 2.591, C15 2.634
C8: N6 2.725, O13 2.661, H16 2.056, H22 2.063
C10: H11 2.041, C12 2.634, C24 2.621
C12: H5 2.042, C10 2.634, C15 2.617
O13: C7 2.591, C8 2.661
C15: C7 2.634, C12 2.617, H20 2.040
C17: H2 2.057, H4 2.051, H9 2.058, C21 2.835
C18: N6 2.399, H19 2.060, C21 2.829
C21: O1 2.293, C17 2.835, C18 2.829
C24: C3 2.635, C10 2.621, H23 2.042

Double bonds: O1=C21, N6=C18
Aromatic bonds: C3:C7, C3:C24, C7:C15, C10:C12, C10:C24, C12:C15

SMILES: CC(=O)/C=N/COc1ccccc1

Atoms in the order of the SMILES: C17, C21, O1, C18, N6, C8, O13, C7, C15, C12, C10, C24, C3


atom x y z
C1 -0.836 2.664 -4.421
C2 -1.068 0.331 -2.771
H3 1.742 1.386 3.553
H4 0.095 4.241 -3.480
C5 -2.665 0.900 -0.500
C6 1.507 -0.628 -2.088
H7 2.736 -1.153 -3.634
H8 -2.034 -1.065 -3.957
H9 2.845 -4.356 6.336
C10 2.339 -0.835 0.278
H11 4.223 -1.535 0.646
C12 0.697 -2.312 4.422
H13 -3.117 1.072 3.422
H14 -4.583 1.510 -0.857
C15 -1.848 0.678 1.869
F16 -3.164 3.440 -5.178
F17 0.487 2.106 -6.552
O18 -1.174 -3.326 5.207
C19 0.772 -0.144 2.545
O20 3.046 -2.978 5.157

Bonds of each atom but hydrogen, with their lengths:
C1: C2 2.867, H4 2.059, F16 2.568, F17 2.570
C2: C1 2.867, C5 2.834, C6 2.831, H8 2.071
C5: C2 2.834, H14 2.044, C15 2.516
C6: C2 2.831, H7 2.044, C10 2.517
C10: C6 2.517, H11 2.043, C19 2.841
C12: O18 2.268, C19 2.869, O20 2.550
C15: C5 2.516, H13 2.044, C19 2.828
F16: C1 2.568
F17: C1 2.570
O18: C12 2.268
C19: H3 2.073, C10 2.841, C12 2.869, C15 2.828
O20: H9 1.825, C12 2.550

Double bonds: C5=C15, C6=C10, C12=O18

SMILES: O=C(O)[C@H]1C=C[C@H](C(F)F)C=C1

Atoms in the order of the SMILES: O18, C12, O20, C19, C10, C6, C2, C1, F17, F16, C5, C15


atom x y z
H1 1.882 5.617 -4.173
C2 1.555 0.307 -0.274
S3 0.730 -2.720 -1.649
C4 1.272 4.447 -2.618
H5 -2.576 -3.947 -4.179
H6 -1.845 -0.684 -4.649
C7 2.221 2.133 -2.337
H8 -0.087 5.243 -1.317
S9 -0.852 1.513 1.814
O10 0.263 -4.451 0.384
H11 3.590 1.406 -3.673
C12 -1.618 -0.088 6.605
H13 3.243 -0.177 0.816
H14 -3.588 -1.662 -1.901
C15 -0.420 -0.460 4.424
O16 2.652 -3.288 -3.475
H17 -1.388 -1.317 8.210
H18 0.796 -2.084 4.195
Cl19 -3.691 2.379 7.053
C20 -2.135 -2.165 -3.256

Bonds of each atom but hydrogen, with their lengths:
C2: S3 3.425, C7 2.834, S9 3.407, H13 2.067
S3: C2 3.425, O10 2.711, O16 2.711, C20 3.331
C4: H1 2.039, C7 2.517, H8 2.043
C7: C2 2.834, C4 2.517, H11 2.046
S9: C2 3.407, C15 3.300
O10: S3 2.711
C12: C15 2.516, H17 2.035, Cl19 3.253
C15: S9 3.300, C12 2.516, H18 2.042
O16: S3 2.711
Cl19: C12 3.253
C20: S3 3.331, H5 2.055, H6 2.054, H14 2.049

Double bonds: S3=O10, S3=O16, C4=C7, C12=C15

SMILES: C=C[C@@H](S/C=C\Cl)S(C)(=O)=O

Atoms in the order of the SMILES: C4, C7, C2, S9, C15, C12, Cl19, S3, C20, O10, O16